Proton affinities, computed (isolated molecules, 298.15 K, machine-learned potential, ±1.8 kJ/mol)

O=C(O)CC=CP

| ion formed | atom | proton affinity (kJ/mol) |
| --- | --- | --- |
| O=C(O)CC=C[PH3+] | P | 859 |
| OC(=[OH+])CC=CP | O | 832 |

O=CC=CP

| ion formed | atom | proton affinity (kJ/mol) |
| --- | --- | --- |
| O=CC=C[PH3+] | P | 857 |
| [OH+]=CC=CP | O | 834 |

O=[N+]([O-])C=CP

| ion formed | atom | proton affinity (kJ/mol) |
| --- | --- | --- |
| O=[N+]([O-])C=C[PH3+] | P | 820 |

OB(O)C=CP

| ion formed | atom | proton affinity (kJ/mol) |
| --- | --- | --- |
| OB(O)C=C[PH3+] | P | 877 |
| OB([OH2+])C=CP | O | 803 |

OC=CP

| ion formed | atom | proton affinity (kJ/mol) |
| --- | --- | --- |
| OC=C[PH3+] | P | 870 |
| [OH2+]C=CP | O | 738 |

OCC=CP

| ion formed | atom | proton affinity (kJ/mol) |
| --- | --- | --- |
| OCC=C[PH3+] | P | 899 |

PC=CC1CO1

| ion formed | atom | proton affinity (kJ/mol) |
| --- | --- | --- |
| [PH3+]C=CC1CO1 | P | 890 |